Distorted molecules: calculated positions (Å), relaxed positions (Å), forces (eV/Å, ±0.009) and work on the way back, half of force times distance (eV); atoms in the order of the SMILES, hydrogens last

**C#C[C@@H](Br)CC(N)=O**

14
positions, relaxed positions, forces, work
C 1.581 -0.348 -2.901 1.580 -0.395 -2.921 3.739 2.848 -16.260 0.094
C 1.335 -0.603 -1.857 1.283 -0.450 -1.755 -3.913 -2.231 16.126 0.753
C 0.901 -0.616 -0.380 0.879 -0.513 -0.365 -1.224 3.635 -2.819 0.180
Br 2.229 0.427 0.779 2.213 0.410 0.744 -1.007 -0.743 -0.910 0.030
C -0.603 -0.003 -0.166 -0.484 0.114 -0.123 17.784 9.346 12.410 1.872
C -1.026 -0.210 1.296 -0.958 -0.183 1.287 3.947 2.201 -10.636 0.212
N -1.441 0.834 1.721 -1.531 0.857 1.944 -6.472 8.853 11.402 1.664
O -1.068 -1.201 1.796 -0.873 -1.298 1.759 -0.052 -11.269 5.316 0.443
H 1.823 -0.243 -4.013 1.855 -0.350 -3.946 -0.507 -0.093 2.576 0.083
H 0.903 -1.554 -0.007 0.883 -1.533 0.008 0.241 -2.927 1.363 -0.023
H -1.187 -0.224 -0.698 -1.196 -0.351 -0.808 -14.353 -6.442 -13.625 1.223
H -0.507 1.301 -0.367 -0.451 1.181 -0.341 -0.051 -3.855 0.483 0.236
H -1.341 1.817 1.705 -1.408 1.797 1.617 0.823 0.401 -1.636 0.040
H -1.801 0.679 2.837 -1.789 0.713 2.903 1.046 0.275 -3.792 -0.114

Sum of the work: 6.694 eV. Energy above the relaxed shape: 6.454 eV

**C=C[C@@H]1N[C@@H]1[N+](=O)[O-]**

14
positions, relaxed positions, forces, work
C -1.924 0.051 -0.835 -1.828 0.089 -0.748 13.357 6.593 6.927 1.068
C -1.240 -0.323 0.367 -1.252 -0.312 0.383 -2.933 0.844 -3.675 -0.007
C -0.133 0.352 1.023 -0.087 0.333 1.026 1.916 0.197 -1.159 0.040
N 0.659 1.393 0.353 0.703 1.394 0.398 1.839 -1.596 6.472 0.185
C 1.351 0.067 0.562 1.310 0.104 0.556 -1.648 2.780 2.447 0.078
N 1.447 -0.683 -0.595 1.474 -0.738 -0.642 1.372 -2.123 -2.895 0.145
O 1.111 -0.268 -1.694 1.076 -0.306 -1.712 -0.894 1.140 -0.018 -0.006
O 1.995 -1.768 -0.503 1.998 -1.826 -0.462 0.282 -0.870 0.985 0.046
H -2.655 -0.362 -1.126 -2.681 -0.437 -1.150 -9.833 -5.756 -3.976 0.391
H -1.488 0.960 -1.362 -1.472 0.944 -1.306 -0.918 -1.407 0.489 0.018
H -1.674 -1.133 0.901 -1.651 -1.166 0.916 -0.160 -0.637 0.480 0.012
H -0.222 0.453 2.102 -0.179 0.455 2.098 0.059 0.215 -0.230 0.002
H 0.547 1.436 -0.563 0.440 1.492 -0.580 -1.254 0.260 -5.233 0.119
H 2.231 -0.084 1.232 2.146 -0.028 1.224 -1.183 0.362 -0.612 0.063

Sum of the work: 2.154 eV. Energy above the relaxed shape: 1.985 eV